# Enthalpies of isomers of C4H5N3O, computed (gas phase, 298.15 K, machine-learned potential, ±1.5 kJ/mol)

| isomer | enthalpy above the lowest of these (kJ/mol) |
| --- | --- |
| C=CCc1nnon1 | 372 |
| C1Cc2nonc2N1 | 338 |
| [N-]=[N+]=C/C=C\C(N)=O | 202 |
| CC(=O)c1nc[nH]n1 | 103 |
| OCc1ncncn1 | 95 |
| NC(=O)c1ccn[nH]1 | 54 |
| NC(=O)c1cc[nH]n1 | 49 |
| Nc1cc[nH]c(=O)n1 | 0 |